## Isomers of C8H9FN6OS (computed, gas phase, 298.15 K, ±1.1 kJ/mol)

isomer                        enthalpy above the lowest of these (kJ/mol)
CCn1c(/C=N\O)cc(F)c1Nc1nnsn1  5
CCn1c(/C=N/O)cc(F)c1Nc1nnsn1  0